**Calculated geometry (isolated molecules, Å, at the energy minimum)**

27
C9H15NO2
H 1.104 -1.175 -3.935
N -0.901 -0.047 -1.063
H 1.523 2.172 -1.411
O 0.894 0.158 -2.448
H 2.021 -0.775 0.169
O 1.478 1.832 1.591
C 0.394 -0.986 -3.137
C 0.163 0.556 -1.380
H -2.239 0.476 2.799
H -2.823 -1.239 2.980
C -2.151 -0.554 2.487
C -0.775 -1.046 2.121
H 3.205 0.298 -0.553
C 1.630 1.284 0.523
H -1.195 1.184 0.667
H -0.596 -0.787 -3.540
H 0.112 2.469 -0.381
C -1.650 0.354 0.116
H -2.636 0.680 -0.219
C 0.833 1.722 -0.697
H -2.234 -1.697 0.598
H 3.209 0.032 1.218
C 2.591 0.142 0.333
C -1.804 -0.815 1.052
H -0.519 -2.064 2.371
H 0.330 -1.839 -2.464
H 0.035 -0.335 2.203
SMILES: CO/C(CC(C)=O)=N/CC1CC1

27
C8H15NO3
H 0.990 2.769 -0.277
H -0.153 -4.205 -0.918
H 0.150 2.413 3.204
O -1.511 3.128 -0.465
C 0.617 -1.481 1.085
H 0.720 -3.607 1.245
H -1.217 -2.968 -0.252
H 1.374 -1.294 1.849
O 0.027 -2.403 -1.814
H 1.813 -2.933 0.037
C 0.809 -2.854 0.459
H 1.015 1.469 -1.493
C -0.949 2.178 -0.963
N 0.672 -0.442 0.057
H -2.679 1.470 -1.990
H 1.369 2.874 2.003
H -1.164 1.383 -2.918
C -0.205 -3.155 -0.635
H -0.354 -1.436 1.589
O 0.370 1.072 1.726
C 0.505 1.857 -0.615
C -1.618 1.250 -1.935
C 0.380 2.440 2.144
H 0.308 -1.529 -1.510
C 0.547 0.767 0.423
H -0.368 3.024 1.615
H -1.450 0.212 -1.648
SMILES: CO/C(CC(C)=O)=N\CCCO

27
C8H14N2O3
C 0.629 0.330 1.011
C -0.724 -3.347 -2.101
N 0.560 -1.299 -1.862
H -1.673 -3.490 -2.609
H 3.107 0.270 1.892
C -0.693 2.418 0.496
C -0.632 -1.913 -1.644
H -0.712 -3.989 -1.222
H -2.812 2.642 0.296
H 0.092 -3.635 -2.761
C -1.967 3.191 0.711
C 0.835 0.003 -1.295
H -0.078 0.588 -1.386
H 2.568 -0.248 3.518
C -0.725 0.975 0.965
H 2.387 -1.331 2.107
O 0.279 2.905 -0.035
H 1.339 -1.867 -2.140
H -1.172 0.933 1.958
O 1.072 0.264 2.282
H -1.376 0.411 0.290
H 1.606 0.480 -1.896
O -1.577 -1.345 -1.118
H -1.889 4.169 0.248
N 1.335 -0.117 0.059
C 2.370 -0.300 2.453
H -2.147 3.302 1.781
SMILES: CO/C(CC(C)=O)=N/CNC(C)=O